A relaxed molecule: calculated positions (Å); atoms in the order of the SMILES, hydrogens last

O=CC/C(Br)=N/O

11
O=CC/C(Br)=N/O
O 0.612 2.717 1.056
C 0.172 1.832 0.370
C 0.862 0.494 0.198
C -0.114 -0.631 0.135
Br -1.128 -0.944 1.699
N -0.251 -1.301 -0.936
O -1.206 -2.300 -0.855
H -0.762 1.961 -0.203
H 1.568 0.357 1.014
H 1.404 0.515 -0.750
H -1.160 -2.700 -1.727